Proton affinities (calculated, gas phase, 298.15 K, from a machine-learned potential, ±3 kJ/mol)

COC(=O)C(Br)NC(=O)c1ccccc1:

ion formed,atom,proton affinity (kJ/mol)
COC(=O)C(Br)NC(=[OH+])c1ccccc1,O,890

COC(=O)C(C#N)NC(=O)c1ccccc1:

ion formed,atom,proton affinity (kJ/mol)
COC(=O)C(C#N)NC(=[OH+])c1ccccc1,O,881

COC(=O)C(C)NC(=O)c1ccccc1:

ion formed,atom,proton affinity (kJ/mol)
COC(=O)C(C)NC(=[OH+])c1ccccc1,O,929